**Enthalpies of homolysis of CC(C)(C)N1CCOC(CO)C1, computed (gas phase, 298.15 K, from a machine-learned potential, ±2 kJ/mol)**

| bond | radicals formed | enthalpy of homolysis (kJ/mol) |
| --- | --- | --- |
| O-H | CC(C)(C)N1CCOC(C[O])C1 + hydrogen atom ([H]) | 444.5 |
| C-H | [CH2]C(C)(C)N1CCOC(CO)C1 + hydrogen atom ([H]) | 424.1 |
| C-H | CC(C)(C)N1C[CH]OC(CO)C1 + hydrogen atom ([H]) | 408.3 |
| C-H | CC(C)(C)N1CCO[C](CO)C1 + hydrogen atom ([H]) | 404.7 |
| C-O | [CH2]C1CN(C(C)(C)C)CCO1 + hydroxyl radical ([OH]) | 402.3 |
| C-H | CC(C)(C)N1CCOC([CH]O)C1 + hydrogen atom ([H]) | 398.2 |
| C-H | CC(C)(C)N1[CH]COC(CO)C1 + hydrogen atom ([H]) | 385.5 |
| C-H | CC(C)(C)N1[CH]C(CO)OCC1 + hydrogen atom ([H]) | 384.3 |
| C-C | CC(C)(C)N1C[CH]OCC1 + [CH2]O | 365.6 |
| C-C | methyl radical ([CH3]) + C[C](C)N1CCOC(CO)C1 | 340.1 |
| C-N | tert-butyl radical (C[C](C)C) + OCC1C[N]CCO1 | 318.4 |